Isomers, calculated (isolated molecules, 298.15 K)

C10H12BrClN4O2 (±0.012 eV):

| isomer | enthalpy above the lowest of these (eV) |
| --- | --- |
| Cc1nc(Cl)nc(Br)c1O[C@@]12C[C@H](NN)[C@@H]1CO2 | 0.000 |
| Cc1nc(Cl)nc(Br)c1O[C@@]12C[C@@H](NN)[C@@H]1CO2 | 0.005 |

C15H22ClN3O5 (±0.015 eV):

| isomer | enthalpy above the lowest of these (eV) |
| --- | --- |
| O=C(N[C@@H]1CC[C@@H]2O[C@@H]2O1)[C@@]12CC[C@@H]1[C@@H](O[C@H](Cl)/C=N\O)CCN2 | 0.000 |
| O=C(N[C@@H]1CC[C@@H]2O[C@@H]2O1)[C@@]12CC[C@H]1[C@H](O[C@@H](Cl)/C=N/O)CCN2 | 0.367 |
| O=C(N[C@@H]1CC[C@@H]2O[C@@H]2O1)[C@]12CC[C@@H]1[C@H](O[C@H](Cl)/C=N/O)CCN2 | 0.422 |

C10H16N4S2 (±0.011 eV):

| isomer | enthalpy above the lowest of these (eV) |
| --- | --- |
| CN[C@@H]1C[C@@H](/C=C/c2ncns2)[C@@H](SC)N1 | 0.000 |
| CN[C@@H]1C[C@@H](/C=C/c2ncns2)[C@H](SC)N1 | 0.026 |
| CN[C@@H]1C[C@@H](/C=C\c2ncns2)[C@H](SC)N1 | 0.050 |
| CN[C@@H]1C[C@@H](/C=C\c2ncns2)[C@@H](SC)N1 | 0.132 |

C12H14O4S (±0.012 eV):

| isomer | enthalpy above the lowest of these (eV) |
| --- | --- |
| CC(=O)Oc1cccc(/C=C/CS(C)(=O)=O)c1 | 0.000 |
| CC(=O)Oc1cccc(/C=C\CS(C)(=O)=O)c1 | 0.027 |

C9H14O2 (±0.009 eV):

| isomer | enthalpy above the lowest of these (eV) |
| --- | --- |
| CC(=O)C/C=C(\O)CC1CC1 | 0.000 |
| CC(=O)C/C=C(/O)CC1CC1 | 0.187 |

C10H11ClS (±0.02 eV):

| isomer | enthalpy above the lowest of these (eV) |
| --- | --- |
| CSC/C=C/c1cccc(Cl)c1 | 0.000 |
| CC#CCC[C@@H](Cl)c1cccs1 | 1.175 |
| C#CC[C@@H](Cl)CCc1cccs1 | 1.265 |
| C#CCCC[C@@H](Cl)c1cccs1 | 1.359 |

C11H14Si (±0.01 eV):

| isomer | enthalpy above the lowest of these (eV) |
| --- | --- |
| [SiH3][C@@H]1C[C@H]1/C=C/c1ccccc1 | 0.000 |
| [SiH3][C@@H]1C[C@@H]1/C=C/c1ccccc1 | 0.044 |
| [SiH3][C@@H]1C[C@H]1/C=C\c1ccccc1 | 0.076 |
| [SiH3][C@@H]1C[C@@H]1/C=C\c1ccccc1 | 0.107 |

C12H11F3N6O3 (±0.015 eV):

| isomer | enthalpy above the lowest of these (eV) |
| --- | --- |
| CN[C@@]1(OC(=O)c2cnnc3ccnnc23)[C@H](OC)[N@@]1C(F)(F)F | 0.000 |
| CN[C@@]1(OC(=O)c2cnnc3ccnnc23)[C@@H](OC)[N@]1C(F)(F)F | 0.042 |
| CN[C@@]1(OC(=O)c2cnnc3ccnnc23)[C@H](OC)[N@]1C(F)(F)F | 0.120 |
| CN[C@@]1(OC(=O)c2cnnc3ccnnc23)[C@@H](OC)[N@@]1C(F)(F)F | 0.178 |